Tautomers, computed (gas phase, 298.15 K, from a machine-learned potential, ±1.7 kJ/mol)

tautomer A,tautomer B,ΔH (A to B) (kJ/mol),ΔG (A to B) (kJ/mol)
CC(=O)C=NCN(C)C,C=C(O)C=NCN(C)C,20.3,25.0